Isomers of C8H13FO2 (computed, gas phase, 298.15 K, machine-learned potential, ±0.9 kJ/mol)

| isomer | ΔH relative to the lowest isomer listed (kJ/mol) |
| --- | --- |
| CC(C)(C)[C@@H](O)/C=C/C(=O)F | 0.0 |
| CC(C)(C)[C@@H](O)/C=C\C(=O)F | 5.5 |